Computed tautomeric equilibria (gas phase, 298.15 K, ±1.5 kJ/mol):

tautomer A,tautomer B,ΔH (A to B) (kJ/mol),ΔG (A to B) (kJ/mol)
CNC(=O)CC1CCC1,CN=C(O)CC1CCC1,56,58
CNC(=O)CC1CCC1,CNC(O)=CC1CCC1,102,105
CNC(=O)CCCl,CN=C(O)CCCl,62,65
CNC(=O)CCCl,CNC(O)=CCCl,89,94
CNC(=O)CCN,CNC(O)=CCN,87,91
CNC(=O)CCN,CN=C(O)CCN,50,53
CNC(=O)CCO,CNC(O)=CCO,95,100
CNC(=O)CCO,CN=C(O)CCO,60,62
CNC(=O)CCOC,CNC(O)=CCOC,91,95
CNC(=O)CCOC,CN=C(O)CCOC,54,57
CNC(=O)CN,CNC(O)=CN,90,95
CNC(=O)CN,CNC(O)C=N,99,104
CNC(=O)CN,CN=C(O)CN,56,58
CNC(=O)COC,CN=C(O)COC,61,64
CNC(=O)COC,CNC(O)=COC,106,110
CNC(=O)COC(C)=O,C=C(O)OCC(O)=NC,169,174
CNC(=O)COC(C)=O,CNC(O)=COC(C)=O,104,111
CNC(=O)COC(C)=O,C=C(O)OCC(=O)NC,106,111
CNC(=O)COC(C)=O,CN=C(O)COC(C)=O,53,57
CNC(=O)CON=O,CNC(O)=CON=O,101,104
CNC(=O)CON=O,CN=C(O)CON=O,66,67
CNC(=O)COOC,CN=C(O)COOC,62,64
CNC(=O)CO[N+](=O)[O-],CNC(O)=CO[N+](=O)[O-],90,91
CNC(=O)CO[N+](=O)[O-],CN=C(O)CO[N+](=O)[O-],66,69
CNC(=O)CP(C)C,CNC(O)=CP(C)C,74,77
CNC(=O)CP(C)C,CN=C(O)CP(C)C,57,59